**Electron affinities of radicals, calculated (isolated molecules, 298.15 K, ±0.5 kcal/mol)**

radical: anion, electron affinity (kcal/mol)
CCOC(=O)[N]COC: CCOC(=O)[N-]COC, 65.6
CCOC1=CN=N[N]1: CCOc1cnn[n-]1, 66.8
[C]#CC(=O)C(=O)CN: [C-]#CC(=O)C(=O)CN, 94.7
C#CC(=O)C(=O)[CH]N: C#CC(=O)C(=O)[CH-]N, 40.1
C#CC(=O)C(=O)C[NH]: C#CC(=O)C(=O)C[NH-], 48.4
[CH2]S(=O)(=O)C(C#N)CCCO: [CH2-]S(=O)(=O)C(C#N)CCCO, 70.0
CS(=O)(=O)[C](C#N)CCCO: CS(=O)(=O)[C-](C#N)CCCO, 71.5
[C]#CCC(=O)N(C)CCO: [C-]#CCC(=O)N(C)CCO, 85.2
C#C[CH]C(=O)N(C)CCO: C#C[CH-]C(=O)N(C)CCO, 51.9
C#CCC(=O)N(C)CC[O]: C#CCC(=O)N(C)CC[O-], 57.3
CC(C)CC(C[O])CCO: CC(C)CC(C[O-])CCO, 63.3
CC(C)CC(CO)CC[O]: CC(C)CC(CO)CC[O-], 63.6
CC#CC[O]: CC#CC[O-], 45.3
[CH2]C(=O)c1cccc(OCO)c1: [CH2-]C(=O)c1cccc(OCO)c1, 52.2
C[N+]([O-])=C[NH]: C[N+]([O-])=C[NH-], 27.0
[NH]C(=O)CC(=O)CF: [NH-]C(=O)CC(=O)CF, 78.4
NC(=O)[CH]C(=O)CF: NC(=O)[CH-]C(=O)CF, 70.6
NC(=O)CC(=O)[CH]F: NC(=O)CC(=O)[CH-]F, 56.8